Isomers of C10H13NS (calculated, gas phase, 298.15 K, from a machine-learned potential, ±0.01 eV):

| isomer | ΔH relative to the lowest isomer listed (eV) |
| --- | --- |
| CSc1cccc(/C=C/CN)c1 | 0.000 |
| CSc1cccc(/C=C\CN)c1 | 0.067 |